## Calculated enthalpies of isomers (isolated molecules, 298.15 K)

### C6H6N2O2S (±2 kJ/mol)

isomer,enthalpy above the lowest of these (kJ/mol)
CSc1nccnc1C(=O)O,0.0
O=C(O)[C@H]1CNc2scnc21,32.4
O=CCC(=O)Nc1cncs1,36.3
O=Cc1ncnc(CS)c1O,39.2
O=C(O)[C@H]1Cc2nnsc2C1,61.3
CS(=O)(=O)c1c[nH]c(C#N)c1,97.6
N#CCS(=O)(=O)c1cc[nH]c1,114.1
C=C(C(=O)OC)c1nncs1,124.7
CC(=O)c1nc2c(s1)OCN2,132.4
CS/C=C/c1nc(C=O)no1,214.4
Cc1cnc([N+](=O)[O-])c(S)c1,296.5

### C11H23ClN2S (±1 kJ/mol)

isomer,enthalpy above the lowest of these (kJ/mol)
CS[C@]1(N(C)C)CC[C@@H](Cl)C[C@@H]1N(C)C,0.0
CS[C@]1(N(C)C)CC[C@H](Cl)C[C@@H]1N(C)C,2.2
CS[C@]1(N(C)C)CC[C@H](Cl)C[C@H]1N(C)C,6.0
CS[C@]1(N(C)C)CC[C@@H](Cl)C[C@H]1N(C)C,7.6

### C15H11BN4O2 (±1.3 kJ/mol)

isomer,enthalpy above the lowest of these (kJ/mol)
C#Cc1cc(C#N)cc(/C=N/c2ccc(N)cc2B(O)O)n1,0.0
C#Cc1cc(C#N)cc(/C=N\c2ccc(N)cc2B(O)O)n1,23.0

### C6H13NO (±0.8 kJ/mol)

isomer,enthalpy above the lowest of these (kJ/mol)
COC/C=C/N(C)C,0.0
COC/C=C\N(C)C,17.6